**Calculated conformers (isolated molecules, atoms numbered as in the SMILES, hydrogens last, machine-learned potential, ±0.4 kJ/mol)**

**CC(=O)OC(=C=O)Cc1ccc(N)cc1**

conformer	shape	ΔE (kJ/mol)
1	C1-C2-O4-C5 -179°; C2-O4-C5-C6 1°; O4-C5-C8-C9 63°; C5-C8-C9-C10 53°; C11-C12-N13-H23 27°	0.00
2	C1-C2-O4-C5 177°; C2-O4-C5-C6 1°; O4-C5-C8-C9 63°; C5-C8-C9-C10 -112°; C11-C12-N13-H23 -27°	0.01
3	C1-C2-O4-C5 172°; C2-O4-C5-C6 122°; O4-C5-C8-C9 -42°; C5-C8-C9-C10 108°; C11-C12-N13-H23 27°	10.56
4	C1-C2-O4-C5 -173°; C2-O4-C5-C6 -121°; O4-C5-C8-C9 43°; C5-C8-C9-C10 -104°; C11-C12-N13-H23 26°	10.94

**CSc1nncc2cncnc12**

conformer	shape	ΔE (kJ/mol)
1	C1-S2-C3-N4 0°	0.00
2	C1-S2-C3-N4 145°	25.25

**N#Cc1ccc(CO[P@@](=O)(O)OP(=O)(O)O)cc1**

conformer	shape	ΔE (kJ/mol)
1	C5-C6-C7-O8 75°; C6-C7-O8-P9 73°; C7-O8-P9-O10 27°; O8-P9-O11-H23 155°; O8-P9-O12-P13 -180°; hydrogen bond O11-H···O14 2.01 Å; hydrogen bond O15-H···O10 1.96 Å	0.00
2	C5-C6-C7-O8 120°; C6-C7-O8-P9 -75°; C7-O8-P9-O10 65°; O8-P9-O11-H23 -146°; O8-P9-O12-P13 107°; hydrogen bond O15-H···O10 1.79 Å	4.37
3	C5-C6-C7-O8 -98°; C6-C7-O8-P9 -101°; C7-O8-P9-O10 16°; O8-P9-O11-H23 154°; O8-P9-O12-P13 -178°; hydrogen bond O11-H···O14 1.97 Å; hydrogen bond O16-H···O10 1.99 Å	6.41
4	C5-C6-C7-O8 113°; C6-C7-O8-P9 112°; C7-O8-P9-O10 -42°; O8-P9-O11-H23 66°; O8-P9-O12-P13 -55°; hydrogen bond O11-H···O14 1.86 Å	11.01
5	C5-C6-C7-O8 50°; C6-C7-O8-P9 -178°; C7-O8-P9-O10 61°; O8-P9-O11-H23 -144°; O8-P9-O12-P13 149°; hydrogen bond O15-H···O10 1.78 Å	16.46

**CCN1CCC[C@@H](NN)[C@@H]1Br**

conformer	shape	ΔE (kJ/mol)
1	C1-C2-N3-C4 -175°; C6-C7-N8-N9 -61°; C7-N8-N9-H25 -151°; C2 on N3 equatorial; N8 on C7 axial; Br11 on C10 axial	0.00
2	C1-C2-N3-C4 -71°; C6-C7-N8-N9 -64°; C7-N8-N9-H25 33°; C2 on N3 equatorial; N8 on C7 axial; Br11 on C10 axial	1.23
3	C1-C2-N3-C4 -72°; C6-C7-N8-N9 68°; C7-N8-N9-H25 26°; C2 on N3 equatorial; N8 on C7 axial; Br11 on C10 axial; hydrogen bond N9-H···N3 2.29 Å	7.38
4	C1-C2-N3-C4 55°; C6-C7-N8-N9 -61°; C7-N8-N9-H25 -150°; C2 on N3 equatorial; N8 on C7 axial; Br11 on C10 axial	7.60
5	C1-C2-N3-C4 -175°; C6-C7-N8-N9 -58°; C7-N8-N9-H25 -72°; C2 on N3 equatorial; N8 on C7 axial; Br11 on C10 axial	10.71

**CCN1CCC[C@@H](NN)[C@H]1Br**

conformer	shape	ΔE (kJ/mol)
1	C1-C2-N3-C4 76°; C6-C7-N8-N9 176°; C7-N8-N9-H25 -93°; C2 on N3 equatorial; N8 on C7 equatorial; Br11 on C10 axial	0.00
2	C1-C2-N3-C4 -55°; C6-C7-N8-N9 176°; C7-N8-N9-H25 -93°; C2 on N3 equatorial; N8 on C7 equatorial; Br11 on C10 axial	3.92
3	C1-C2-N3-C4 176°; C6-C7-N8-N9 33°; C7-N8-N9-H25 80°; C2 on N3 equatorial; N8 on C7 equatorial; Br11 on C10 axial	21.48
4	C1-C2-N3-C4 73°; C6-C7-N8-N9 -79°; C7-N8-N9-H25 -89°; C2 on N3 equatorial; N8 on C7 equatorial; Br11 on C10 axial	25.48
5	C1-C2-N3-C4 72°; C6-C7-N8-N9 29°; C7-N8-N9-H25 75°; C2 on N3 equatorial; N8 on C7 equatorial; Br11 on C10 axial	34.14

**C#C[C@@H]1CC[C@@H](Br)O[C@H]1SC(C)C**

conformer	shape	ΔE (kJ/mol)
1	O8-C9-S10-C11 -65°; C9-S10-C11-C12 -150°; C2 on C3 equatorial; Br7 on C6 equatorial; S10 on C9 equatorial	0.00
2	O8-C9-S10-C11 -85°; C9-S10-C11-C12 -173°; C2 on C3 equatorial; Br7 on C6 equatorial; S10 on C9 equatorial	0.71
3	O8-C9-S10-C11 -86°; C9-S10-C11-C12 56°; C2 on C3 equatorial; Br7 on C6 equatorial; S10 on C9 equatorial	2.90
4	O8-C9-S10-C11 55°; C9-S10-C11-C12 -90°; C2 on C3 equatorial; Br7 on C6 equatorial; S10 on C9 equatorial	3.92
5	O8-C9-S10-C11 -53°; C9-S10-C11-C12 -62°	10.75